Distorted molecules, calculated forces (kcal/mol/Å, ±0.2) and positions (Å). Atoms in the order of the SMILES, hydrogens last

CC(=C=O)CCO

Energy above the relaxed shape: 11.9 kcal/mol

atom Fx Fy Fz x y z
C1 11.9 72.6 -12.3 -1.547 0.895 0.191
C2 -1.9 4.9 -4.6 -0.263 0.328 0.741
C3 -0.7 -0.1 3.3 -0.233 -0.184 1.952
O4 0.0 0.4 -1.7 -0.203 -0.629 3.029
C5 0.2 -0.5 0.3 1.004 0.366 -0.083
C6 -1.0 0.3 0.3 0.945 -0.603 -1.256
O7 0.6 -0.3 -0.5 0.825 -1.944 -0.825
H8 1.0 5.0 -1.5 -1.828 0.398 -0.737
H9 0.3 4.4 -0.2 -2.370 0.779 0.892
H10 -10.2 -86.7 16.7 -1.407 2.171 -0.064
H11 -0.1 -0.2 -0.2 1.867 0.118 0.535
H12 -0.5 0.2 0.4 1.149 1.382 -0.462
H13 0.5 -0.1 -0.2 1.867 -0.547 -1.830
H14 0.2 0.0 0.0 0.119 -0.335 -1.923
H15 -0.4 0.0 0.3 0.094 -1.978 -0.201

OC/C=C/C=C/C=C/[SiH3]

Energy above the relaxed shape: 42.7 kcal/mol

atom Fx Fy Fz x y z
O1 14.0 -84.4 14.7 -2.276 1.002 -4.469
C2 115.5 50.7 -48.1 -2.597 1.403 -3.117
C3 28.9 -67.7 82.3 -1.338 1.330 -2.304
C4 -57.2 91.1 -135.6 -1.154 0.472 -1.111
C5 6.5 -37.4 38.8 0.021 0.422 -0.394
C6 -55.0 -17.6 30.6 0.118 -0.362 0.703
C7 -31.1 -19.1 7.0 1.265 -0.495 1.532
C8 -106.3 -37.3 13.0 1.382 -1.201 2.659
Si9 5.6 -22.5 63.7 2.840 -1.404 3.644
H10 -24.8 74.8 -8.4 -1.935 0.007 -4.391
H11 -82.9 -51.4 36.6 -3.267 0.845 -2.651
H12 -18.7 9.1 7.2 -2.816 2.443 -3.267
H13 -1.7 11.6 -3.9 -0.422 1.746 -2.697
H14 -6.7 -16.5 22.1 -2.073 -0.013 -0.888
H15 26.5 21.4 -16.8 0.878 0.932 -0.697
H16 32.5 13.1 -18.6 -0.835 -0.860 1.105
H17 61.5 33.2 -21.9 2.065 0.022 1.185
H18 66.2 27.8 -21.0 0.318 -1.728 3.026
H19 -1.6 -3.6 -15.7 2.648 -0.905 5.071
H20 -2.0 6.4 -7.3 3.234 -2.832 3.855
H21 30.8 18.3 -18.6 3.882 -0.643 3.107

N#CCC(=N)OCC=O

Energy above the relaxed shape: 7.5 kcal/mol

atom Fx Fy Fz x y z
N1 14.1 31.4 -27.2 0.855 -3.154 1.812
C2 -23.3 -48.4 40.2 1.176 -2.301 1.075
C3 10.6 30.5 -10.9 1.500 -1.254 0.153
C4 -23.4 11.5 -13.2 0.289 -0.479 -0.334
N5 9.8 -2.8 33.2 -0.119 -0.319 -1.540
O6 18.6 -22.7 -19.9 -0.382 0.107 0.713
C7 6.0 -1.2 47.7 -1.449 0.947 0.337
C8 96.3 46.9 -27.2 -0.962 2.253 -0.137
O9 -95.9 -33.2 16.3 0.258 2.596 -0.269
H10 -4.2 1.5 3.8 2.061 -1.650 -0.699
H11 -2.9 -6.0 -4.6 2.144 -0.524 0.673
H12 2.1 -3.0 -4.6 0.487 -0.817 -2.175
H13 6.9 2.5 -18.8 -2.020 1.080 1.291
H14 -10.4 -10.5 -16.4 -2.100 0.515 -0.385
H15 -4.4 3.6 1.6 -1.735 2.956 -0.452

CC(=O)OC[C@](O)(C#N)CC#N

Energy above the relaxed shape: 89.8 kcal/mol

atom Fx Fy Fz x y z
C1 -34.8 32.5 -106.9 2.601 1.990 0.785
C2 80.7 13.5 51.9 1.225 1.493 0.019
O3 -13.8 23.1 -2.8 0.249 2.107 -0.300
O4 -2.8 -47.4 -4.6 1.372 0.209 -0.081
C5 73.6 -32.5 74.2 0.256 -0.534 -0.620
C6 65.2 -171.8 87.5 -0.998 -0.435 0.156
O7 -74.6 207.6 -54.7 -1.836 0.452 -0.073
C8 -33.7 5.4 -194.1 -0.751 -0.509 1.655
N9 57.0 -13.5 188.7 -0.390 -0.603 2.686
C10 -193.9 116.1 -75.2 -1.616 -1.847 -0.154
C11 20.9 -7.6 -97.7 -2.018 -1.985 -1.659
N12 12.0 10.2 146.4 -2.156 -2.070 -2.877
H13 0.9 -12.7 36.3 2.629 1.628 1.758
H14 -18.7 -13.8 15.9 3.488 1.738 0.156
H15 -4.3 3.3 20.3 2.589 3.070 0.652
H16 -33.0 62.2 -132.1 0.031 -0.110 -1.453
H17 -5.2 10.7 22.0 0.638 -1.533 -0.902
H18 -33.8 -84.6 -4.3 -1.345 1.445 -0.085
H19 61.8 -104.4 47.5 -1.336 -2.687 0.240
H20 76.5 3.6 -18.4 -2.833 -1.803 0.283